## Bond dissociation enthalpies (computed, gas phase, 298.15 K, ±2 kJ/mol)

### CC(CC(F)(F)F)C(N)=O

bond: radicals formed; bond dissociation enthalpy (kJ/mol)
- C-C: [CH3] (methyl radical) + NC(=O)[CH]CC(F)(F)F; 352.7
- C-C: C[CH]CC(F)(F)F + N[C]=O; 358.1
- C-C: C[CH]C(N)=O + [CH2]C(F)(F)F; 358.6
- C-H: C[C](CC(F)(F)F)C(N)=O + [H] (hydrogen atom); 386.8
- C-N: CC([C]=O)CC(F)(F)F + [NH2] (amino radical); 418.5
- C-C: [CH2]C(C)C(N)=O + F[C](F)F; 426.1
- C-H: CC([CH]C(F)(F)F)C(N)=O + [H] (hydrogen atom); 428.1
- C-H: [CH2]C(CC(F)(F)F)C(N)=O + [H] (hydrogen atom); 428.5
- N-H: CC(CC(F)(F)F)C([NH])=O + [H] (hydrogen atom); 470.8
- C-F: CC(C[C](F)F)C(N)=O + [F] (fluorine atom); 532.7

### CC(CC(F)(F)F)C1CC1

- C-C: [CH3] (methyl radical) + FC(F)(F)C[CH]C1CC1; 361.3
- C-C: C[CH]C1CC1 + [CH2]C(F)(F)F; 374.8
- C-H: C[C](CC(F)(F)F)C1CC1 + [H] (hydrogen atom); 398.1
- C-C: C[CH]CC(F)(F)F + [CH]1CC1; 406.6
- C-C: [CH2]C(C)C1CC1 + F[C](F)F; 423.2
- C-H: CC([CH]C(F)(F)F)C1CC1 + [H] (hydrogen atom); 425.4
- C-H: [CH2]C(CC(F)(F)F)C1CC1 + [H] (hydrogen atom); 427.0
- C-H: CC(CC(F)(F)F)[C]1CC1 + [H] (hydrogen atom); 446.3
- C-H: CC(CC(F)(F)F)C1[CH]C1 + [H] (hydrogen atom); 456.0
- C-F: CC(C[C](F)F)C1CC1 + [F] (fluorine atom); 530.6

### CC(CC(N)=O)C(N)=O

- C-C: C[CH]C(N)=O + [CH2]C(N)=O; 344.9
- C-C: [CH3] (methyl radical) + NC(=O)[CH]CC(N)=O; 347.2
- C-C: C[CH]CC(N)=O + N[C]=O; 370.6
- C-H: C[C](CC(N)=O)C(N)=O + [H] (hydrogen atom); 378.9
- C-C: [CH2]C(C)C(N)=O + N[C]=O; 380.7
- C-H: CC([CH]C(N)=O)C(N)=O + [H] (hydrogen atom); 390.3
- C-N: CC(C[C]=O)C(N)=O + [NH2] (amino radical); 421.7
- C-N: CC([C]=O)CC(N)=O + [NH2] (amino radical); 423.1
- C-H: [CH2]C(CC(N)=O)C(N)=O + [H] (hydrogen atom); 427.5
- N-H: CC(CC([NH])=O)C(N)=O + [H] (hydrogen atom); 474.2
- N-H: CC(CC(N)=O)C([NH])=O + [H] (hydrogen atom); 478.1

### CC(CC(N)=O)C1CC1

- C-C: C[CH]C1CC1 + [CH2]C(N)=O; 351.7
- C-C: [CH3] (methyl radical) + NC(=O)C[CH]C1CC1; 367.7
- C-C: [CH2]C(C)C1CC1 + N[C]=O; 368.4
- C-H: CC([CH]C(N)=O)C1CC1 + [H] (hydrogen atom); 398.0
- C-H: C[C](CC(N)=O)C1CC1 + [H] (hydrogen atom); 398.9
- C-C: C[CH]CC(N)=O + [CH]1CC1; 409.6
- C-N: CC(C[C]=O)C1CC1 + [NH2] (amino radical); 412.4
- C-H: [CH2]C(CC(N)=O)C1CC1 + [H] (hydrogen atom); 425.6
- C-H: CC(CC(N)=O)[C]1CC1 + [H] (hydrogen atom); 444.2
- C-H: CC(CC(N)=O)C1[CH]C1 + [H] (hydrogen atom); 455.0
- N-H: CC(CC([NH])=O)C1CC1 + [H] (hydrogen atom); 469.1